Reaction thermochemistry (computed, gas phase, 298.15 K, ±2 kJ/mol)

reaction: type; ΔH (kJ/mol); Gibbs energy of reaction (kJ/mol)
- NC(Cl)C(=O)OC[N+](=O)[O-] + Cl ⇌ NCC(=O)OC[N+](=O)[O-] + ClCl: reverse of the chlorination of a saturated carbon; 124.0; 119.5
- NCC(=O)O + O=[N+]([O-])CO ⇌ NCC(=O)OC[N+](=O)[O-] + O: reverse of the hydrolysis of the C(=O)-O bond; -0.3; 6.8
- C#CNC(=O)O + N ⇌ C#CNC(N)=O + O: reverse of the hydrolysis of the C(=O)-N bond; -15.0; -16.6
- C=CNC(N)=O ⇌ C#CNC(N)=O + [H][H]: reverse of the hydrogenation of the C#C bond to C=C; 194.9; 156.2